Calculated conformers (isolated molecules, atoms numbered as in the SMILES, hydrogens last, ±0.004 eV)

C=CCC[P@@H]C:

conformer: shape, relative energy (eV)
1: C1-C2-C3-C4 119°; C2-C3-C4-P5 177°; C3-C4-P5-C6 76°, 0.000
2: C1-C2-C3-C4 117°; C2-C3-C4-P5 -180°; C3-C4-P5-C6 -171°, 0.002
3: C1-C2-C3-C4 -120°; C2-C3-C4-P5 -180°; C3-C4-P5-C6 -57°, 0.002
4: C1-C2-C3-C4 116°; C2-C3-C4-P5 179°; C3-C4-P5-C6 -57°, 0.004
5: C1-C2-C3-C4 1°; C2-C3-C4-P5 -178°; C3-C4-P5-C6 -172°, 0.006

O=[N+]([O-])c1ccnn1C[C@@H]1N[C@@H]2CCCO[C@@H]2CCS1:

1: O1-N2-C4-C5 21°; N7-N8-C9-C10 -89°; N8-C9-C10-N11 -63°; N11 on C12 axial; C18 on C17 equatorial, 0.000
2: O1-N2-C4-C5 -5°; N7-N8-C9-C10 103°; N8-C9-C10-N11 -51°; N11 on C12 axial; C18 on C17 equatorial, 0.089
3: O1-N2-C4-C5 4°; N7-N8-C9-C10 -105°; N8-C9-C10-N11 176°; N11 on C12 axial; C18 on C17 equatorial, 0.126
4: O1-N2-C4-C5 -178°; N7-N8-C9-C10 93°; N8-C9-C10-N11 -66°; N11 on C12 axial; C18 on C17 equatorial, 0.132